Enthalpies of isomers (computed, gas phase, 298.15 K, machine-learned potential, ±0.9 kJ/mol)

C13H26N4O:

{"isomer": "CN[C@]12CCNCC[C@@]1(CN(C)C)N[C@H](C=O)C2", "relative_enthalpy_kj_per_mol": 9}
{"isomer": "CN[C@]12CCNCC[C@@]1(CN(C)C)N[C@@H](C=O)C2", "relative_enthalpy_kj_per_mol": 8}
{"isomer": "CN[C@]12CCNCC[C@]1(CN(C)C)N[C@@H](C=O)C2", "relative_enthalpy_kj_per_mol": 0}
{"isomer": "CN[C@]12CCNCC[C@]1(CN(C)C)N[C@H](C=O)C2", "relative_enthalpy_kj_per_mol": 1}

C8H15NO2S:

{"isomer": "COC(=O)[C@H]1CCC[C@H](SC)N1", "relative_enthalpy_kj_per_mol": 0}
{"isomer": "COC(=O)[C@H]1CCC[C@@H](SC)N1", "relative_enthalpy_kj_per_mol": 5}

C6H11NOS:

{"isomer": "C1C[C@H]2CSO[C@H]2CN1", "relative_enthalpy_kj_per_mol": 0}
{"isomer": "C1C[C@H]2CSO[C@@H]2CN1", "relative_enthalpy_kj_per_mol": 8}